Conformers (calculated, gas phase, atoms numbered as in the SMILES, hydrogens last, ±0.004 eV)

CC(=O)N[C@H]1[C@H](Cc2c[nH]cn2)C[C@H]2NCNC[C@]2(N)[C@H]1Cl:

conformer: shape | energy above the lowest (eV)
1: C1-C2-N4-C5 -179°; C2-N4-C5-C6 82°; C5-C6-C7-C8 179°; C6-C7-C8-C9 -96°; C18-C19-N20-H43 -44°; N4 on C5 axial; C7 on C6 axial; N15 on C14 equatorial; C18 on C19 equatorial; N20 on C19 axial; Cl22 on C21 equatorial; C13 on C14 equatorial; N20 on C19 axial; C21 on C19 equatorial; hydrogen bond N4-H···N20 2.09 Å | 0.000
2: C1-C2-N4-C5 -176°; C2-N4-C5-C6 83°; C5-C6-C7-C8 180°; C6-C7-C8-C9 -86°; C18-C19-N20-H43 59°; N4 on C5 axial; C7 on C6 axial; N15 on C14 equatorial; C18 on C19 equatorial; N20 on C19 axial; Cl22 on C21 equatorial; C13 on C14 equatorial; N20 on C19 axial; C21 on C19 equatorial; hydrogen bond N4-H···N20 2.10 Å | 0.135
3: C1-C2-N4-C5 -179°; C2-N4-C5-C6 83°; C5-C6-C7-C8 -81°; C6-C7-C8-C9 -102°; C18-C19-N20-H43 58°; N4 on C5 axial; C7 on C6 axial; N15 on C14 equatorial; C18 on C19 equatorial; N20 on C19 axial; Cl22 on C21 equatorial; C13 on C14 equatorial; N20 on C19 axial; C21 on C19 equatorial; hydrogen bond N4-H···N20 2.09 Å | 0.149
4: C1-C2-N4-C5 -178°; C2-N4-C5-C6 85°; C5-C6-C7-C8 -44°; C6-C7-C8-C9 99°; C18-C19-N20-H43 60°; N4 on C5 axial; C7 on C6 axial; N15 on C14 equatorial; C18 on C19 equatorial; N20 on C19 axial; Cl22 on C21 equatorial; C13 on C14 equatorial; N20 on C19 axial; C21 on C19 equatorial; hydrogen bond N4-H···N20 2.10 Å | 0.149
5: C1-C2-N4-C5 -177°; C2-N4-C5-C6 91°; C5-C6-C7-C8 177°; C6-C7-C8-C9 123°; C18-C19-N20-H43 58°; N4 on C5 axial; C7 on C6 axial; N15 on C14 equatorial; C18 on C19 equatorial; N20 on C19 axial; Cl22 on C21 equatorial; C13 on C14 equatorial; N20 on C19 axial; C21 on C19 equatorial; hydrogen bond N4-H···N20 2.11 Å | 0.164

CC(=O)N[C@H]1[C@@H](Cc2c[nH]cn2)C[C@H]2NCNC[C@]2(N)[C@H]1Cl:

1: C1-C2-N4-C5 173°; C2-N4-C5-C6 105°; C5-C6-C7-C8 -176°; C6-C7-C8-C9 -130°; C18-C19-N20-H43 73°; N4 on C5 axial; C7 on C6 equatorial; N15 on C14 equatorial; C18 on C19 equatorial; N20 on C19 axial; Cl22 on C21 equatorial; C13 on C14 equatorial; N20 on C19 axial; C21 on C19 equatorial; hydrogen bond N4-H···N20 2.07 Å | 0.000
2: C1-C2-N4-C5 176°; C2-N4-C5-C6 107°; C5-C6-C7-C8 -170°; C6-C7-C8-C9 -127°; C18-C19-N20-H43 -60°; N4 on C5 axial; C7 on C6 equatorial; N15 on C14 equatorial; C18 on C19 equatorial; N20 on C19 axial; Cl22 on C21 equatorial; C13 on C14 equatorial; N20 on C19 axial; C21 on C19 equatorial; hydrogen bond N4-H···N20 2.10 Å | 0.094
3: C1-C2-N4-C5 180°; C2-N4-C5-C6 123°; C5-C6-C7-C8 -47°; C6-C7-C8-C9 -43°; C18-C19-N20-H43 69°; N4 on C5 axial; C7 on C6 equatorial; N15 on C14 equatorial; C18 on C19 equatorial; N20 on C19 axial; Cl22 on C21 equatorial; C13 on C14 equatorial; N20 on C19 axial; C21 on C19 equatorial; hydrogen bond N4-H···N20 2.20 Å | 0.113

O=C(Cc1cccs1)SCc1ccc(Cl)cc1:

1: O1-C2-C3-C4 90°; C2-C3-C4-C5 -55°; O1-C2-S9-C10 -22°; C2-S9-C10-C11 -67°; S9-C10-C11-C12 113° | 0.000
2: O1-C2-C3-C4 79°; C2-C3-C4-C5 -95°; O1-C2-S9-C10 -24°; C2-S9-C10-C11 -77°; S9-C10-C11-C12 95° | 0.008
3: O1-C2-C3-C4 -78°; C2-C3-C4-C5 -105°; O1-C2-S9-C10 1°; C2-S9-C10-C11 -175°; S9-C10-C11-C12 89° | 0.066
4: O1-C2-C3-C4 -89°; C2-C3-C4-C5 -104°; O1-C2-S9-C10 2°; C2-S9-C10-C11 169°; S9-C10-C11-C12 -82° | 0.068
5: O1-C2-C3-C4 78°; C2-C3-C4-C5 -68°; O1-C2-S9-C10 -3°; C2-S9-C10-C11 163°; S9-C10-C11-C12 98° | 0.078

FC(F)(F)Oc1ccc([C@H]2CO2)s1:

1: F1-C2-O5-C6 179°; C2-O5-C6-C7 86°; C8-C9-C10-C11 -65° | 0.000
2: F1-C2-O5-C6 -58°; C2-O5-C6-C7 -11°; C8-C9-C10-C11 -61° | 0.050
3: F1-C2-O5-C6 -58°; C2-O5-C6-C7 -10°; C8-C9-C10-C11 29° | 0.079
4: F1-C2-O5-C6 -180°; C2-O5-C6-C7 -179°; C8-C9-C10-C11 70° | 0.149

N#C/C=C/C=C\Cl:

conformer: shape; energy above the lowest (eV)
1: C3-C4-C5-C6 -180°; 0.000
2: C3-C4-C5-C6 1°; 0.140

N#C/C=C\C=C/Cl:

1: C3-C4-C5-C6 -180°; 0.000
2: C3-C4-C5-C6 -54°; 0.238